Calculated positions (Å) and forces (kcal/mol/Å, ±0.2), distorted molecules. Atoms in the order of the SMILES, hydrogens last

**O=[N+]([O-])c1ccc([C@H]2[C@@H]3C=C[C@@H]32)cc1**

Energy above the relaxed shape: 41.3 kcal/mol

atom x y z Fx Fy Fz
O1 -0.655 1.668 -4.482 -68.0 -7.7 -76.1
N2 0.290 1.861 -3.827 48.5 5.8 93.7
O3 1.289 2.505 -4.059 15.8 15.9 -33.0
C4 0.255 1.334 -2.471 25.6 -33.9 46.8
C5 1.448 1.422 -1.668 -175.4 -81.5 53.6
C6 1.352 0.869 -0.372 24.5 -4.5 -12.5
C7 0.290 0.050 0.108 4.2 76.1 -132.3
C8 0.342 -0.430 1.365 -27.1 -94.7 152.9
C9 -0.972 -0.616 2.227 -0.8 2.1 -19.0
C10 -0.686 -1.226 3.606 -41.2 124.2 12.8
C11 -0.164 -2.282 3.141 56.7 -96.1 -75.9
C12 -0.320 -1.872 1.647 -21.1 15.1 -10.9
C13 -0.801 -0.096 -0.784 1.6 27.6 -6.9
C14 -0.864 0.584 -2.027 50.9 -4.7 9.9
H15 2.232 1.914 -1.906 115.2 74.1 -43.7
H16 2.252 1.020 0.249 -15.4 -5.0 -2.4
H17 1.207 -0.360 2.002 10.5 14.5 -6.1
H18 -1.896 -0.092 1.928 14.5 -11.2 0.9
H19 -0.722 -0.643 4.506 -0.5 -11.8 14.6
H20 0.387 -3.132 3.499 0.6 -1.1 10.5
H21 -0.662 -2.422 0.738 7.0 7.1 25.9
H22 -1.678 -0.595 -0.428 -7.4 -10.7 -2.3
H23 -1.612 0.405 -2.761 -18.7 0.4 -0.5

**OCC/C=C(/O)Cc1ccccc1**

Energy above the relaxed shape: 9.8 kcal/mol

atom x y z Fx Fy Fz
O1 0.526 -1.791 -1.803 -3.4 8.6 -5.7
C2 0.541 -1.024 -3.009 -43.5 -42.9 -8.8
C3 -0.122 0.329 -2.873 -10.3 -10.9 18.3
C4 0.613 1.223 -1.922 0.1 0.8 -6.0
C5 0.226 1.562 -0.680 27.4 0.0 -14.7
O6 1.050 2.338 0.098 21.8 13.4 -7.9
C7 -1.007 1.147 0.055 30.6 23.4 23.5
C8 -0.665 0.288 1.241 -2.0 -34.2 8.1
C9 -0.221 0.821 2.459 -3.1 30.6 -27.0
C10 0.090 0.020 3.511 1.2 -61.4 23.4
C11 -0.025 -1.427 3.434 1.2 65.7 -18.0
C12 -0.447 -1.945 2.223 0.5 26.8 17.6
C13 -0.781 -1.112 1.160 11.1 28.3 14.0
H14 0.924 -1.223 -1.139 0.9 -0.7 5.7
H15 1.535 -0.969 -3.349 32.8 10.0 -12.7
H16 -0.014 -1.666 -3.773 13.6 20.6 22.5
H17 -0.179 0.733 -3.861 0.5 13.6 -15.0
H18 -1.159 0.169 -2.542 7.3 0.8 -1.9
H19 1.583 1.595 -2.291 -9.7 -2.0 6.8
H20 1.878 2.594 -0.397 -35.7 -13.9 15.2
H21 -1.455 2.063 0.429 -6.9 3.4 -1.1
H22 -1.660 0.664 -0.604 -22.7 -16.2 -18.5
H23 -0.091 1.910 2.502 -2.2 -11.7 5.6
H24 0.400 0.431 4.451 4.1 6.9 5.1
H25 0.234 -2.024 4.280 0.6 -7.5 6.4
H26 -0.577 -2.973 2.158 -3.3 -38.6 -9.8
H27 -1.074 -1.542 0.250 -10.9 -12.7 -25.3

**COC[SiH2]CCc1ccccc1**

Energy above the relaxed shape: 60.1 kcal/mol

atom x y z Fx Fy Fz
C1 -2.149 -1.597 -1.517 -49.7 5.1 42.0
O2 -1.303 -1.829 -0.421 -5.5 -16.3 6.9
C3 0.041 -1.777 -0.791 21.6 92.5 -4.8
Si4 1.144 -1.973 0.762 -18.4 13.4 -12.9
C5 0.553 -0.825 2.154 -22.0 -122.8 46.2
C6 0.939 0.553 2.215 -17.5 49.2 -83.9
C7 0.509 1.255 0.834 66.7 -9.0 31.0
C8 -0.855 1.423 0.499 129.8 -56.0 126.0
C9 -1.147 1.935 -0.603 -76.2 90.0 -214.3
C10 -0.243 2.354 -1.666 28.0 -48.1 141.2
C11 1.083 2.200 -1.209 55.2 49.8 -134.9
C12 1.580 1.656 -0.074 -126.4 -25.5 57.0
H13 -3.215 -1.779 -1.102 37.3 10.5 -20.6
H14 -2.048 -0.560 -1.866 -0.2 -5.5 -3.0
H15 -1.956 -2.316 -2.275 3.4 -11.1 -22.7
H16 0.187 -0.621 -1.212 4.1 -59.6 17.8
H17 0.325 -2.408 -1.621 -3.1 -12.1 -6.4
H18 0.942 -3.383 1.147 6.4 -0.3 6.0
H19 2.518 -1.635 0.347 4.2 -4.5 1.2
H20 -0.534 -1.077 2.181 8.8 17.8 -4.2
H21 0.865 -1.406 3.135 -4.8 24.5 -36.5
H22 1.983 0.603 2.261 38.6 7.4 2.5
H23 0.555 1.074 3.030 -19.8 21.2 32.2
H24 -1.535 1.132 1.198 -44.8 -17.0 38.6
H25 -2.209 2.044 -0.799 -3.0 3.8 -6.2
H26 -0.495 2.882 -2.503 -15.9 21.0 -45.3
H27 1.914 2.550 -1.997 -40.7 -15.7 38.0
H28 2.573 1.466 0.120 43.8 -2.9 9.2